## Bond dissociation enthalpy by substituent (calculated, isolated molecules, 298.15 K, machine-learned potential, ±0.6 kcal/mol)

substituent: molecule, product, bond dissociation enthalpy (kcal/mol)
aminomethyl: NCCC(CN)c1ccc([N+](=O)[O-])cc1, [NH]CC(CCN)c1ccc([N+](=O)[O-])cc1 + [H], 99.2
formyl: NCC(CC=O)c1ccc([N+](=O)[O-])cc1, [NH]CC(CC=O)c1ccc([N+](=O)[O-])cc1 + [H], 99.6
cyano: N#CCC(CN)c1ccc([N+](=O)[O-])cc1, N#CCC(C[NH])c1ccc([N+](=O)[O-])cc1 + [H], 100.0
tert-butyl: CC(C)(C)CC(CN)c1ccc([N+](=O)[O-])cc1, CC(C)(C)CC(C[NH])c1ccc([N+](=O)[O-])cc1 + [H], 100.0
amino: NCC(CN)c1ccc([N+](=O)[O-])cc1, [NH]CC(CN)c1ccc([N+](=O)[O-])cc1 + [H], 100.1
ethynyl: C#CCC(CN)c1ccc([N+](=O)[O-])cc1, C#CCC(C[NH])c1ccc([N+](=O)[O-])cc1 + [H], 100.1
H: CC(CN)c1ccc([N+](=O)[O-])cc1, CC(C[NH])c1ccc([N+](=O)[O-])cc1 + [H], 100.3

carboxy: NCNC(=O)C(N)C(=O)O, N[CH]NC(=O)C(N)C(=O)O + [H], 90.4
hydroxymethyl: NCNC(=O)C(N)CO, N[CH]NC(=O)C(N)CO + [H], 90.8
acetamido: CC(=O)NC(N)C(=O)NCN, CC(=O)NC(N)C(=O)N[CH]N + [H], 91.0
bromo: NCNC(=O)C(N)Br, N[CH]NC(=O)C(N)Br + [H], 92.0
acetyl: CC(=O)C(N)C(=O)NCN, CC(=O)C(N)C(=O)N[CH]N + [H], 92.8
formyl: NCNC(=O)C(N)C=O, N[CH]NC(=O)C(N)C=O + [H], 92.8
carbamoyl: NCNC(=O)C(N)C(N)=O, N[CH]NC(=O)C(N)C(N)=O + [H], 93.0
mercapto: NCNC(=O)C(N)S, N[CH]NC(=O)C(N)S + [H], 93.0
hydroxy: NCNC(=O)C(N)O, N[CH]NC(=O)C(N)O + [H], 93.0
aminomethyl: NCNC(=O)C(N)CN, N[CH]NC(=O)C(N)CN + [H], 93.0
cyano: N#CC(N)C(=O)NCN, N#CC(N)C(=O)N[CH]N + [H], 93.1
tert-butyl: CC(C)(C)C(N)C(=O)NCN, CC(C)(C)C(N)C(=O)N[CH]N + [H], 93.3
trifluoromethyl: NCNC(=O)C(N)C(F)(F)F, N[CH]NC(=O)C(N)C(F)(F)F + [H], 93.3
phenyl: NCNC(=O)C(N)c1ccccc1, N[CH]NC(=O)C(N)c1ccccc1 + [H], 93.3
isopropyl: CC(C)C(N)C(=O)NCN, CC(C)C(N)C(=O)N[CH]N + [H], 93.3
ethyl: CCC(N)C(=O)NCN, CCC(N)C(=O)N[CH]N + [H], 93.3
methoxy: COC(N)C(=O)NCN, COC(N)C(=O)N[CH]N + [H], 93.3
vinyl: C=CC(N)C(=O)NCN, C=CC(N)C(=O)N[CH]N + [H], 93.4
fluoromethyl: NCNC(=O)C(N)CF, N[CH]NC(=O)C(N)CF + [H], 93.5
dimethylamino: CN(C)C(N)C(=O)NCN, CN(C)C(N)C(=O)N[CH]N + [H], 93.5
chloro: NCNC(=O)C(N)Cl, N[CH]NC(=O)C(N)Cl + [H], 93.5
H: NCNC(=O)CN, N[CH]NC(=O)CN + [H], 93.5
methyl: CC(N)C(=O)NCN, CC(N)C(=O)N[CH]N + [H], 93.5
methoxycarbonyl: COC(=O)C(N)C(=O)NCN, COC(=O)C(N)C(=O)N[CH]N + [H], 93.6
ethynyl: C#CC(N)C(=O)NCN, C#CC(N)C(=O)N[CH]N + [H], 93.6
fluoro: NCNC(=O)C(N)F, N[CH]NC(=O)C(N)F + [H], 93.6
benzyl: NCNC(=O)C(N)Cc1ccccc1, N[CH]NC(=O)C(N)Cc1ccccc1 + [H], 93.6
acetoxy: CC(=O)OC(N)C(=O)NCN, CC(=O)OC(N)C(=O)N[CH]N + [H], 93.9
nitro: NCNC(=O)C(N)[N+](=O)[O-], N[CH]NC(=O)C(N)[N+](=O)[O-] + [H], 94.2
cyclopropyl: NCNC(=O)C(N)C1CC1, N[CH]NC(=O)C(N)C1CC1 + [H], 94.3
methylsulfonyl: CS(=O)(=O)C(N)C(=O)NCN, CS(=O)(=O)C(N)C(=O)N[CH]N + [H], 94.6
amino: NCNC(=O)C(N)N, N[CH]NC(=O)C(N)N + [H], 94.7
methylthio: CSC(N)C(=O)NCN, CSC(N)C(=O)N[CH]N + [H], 95.0

methyl: CC(NC(=O)c1ccccc1)N(C)C, CC(N[C]=O)N(C)C + [c]1ccccc1, 100.4
H: CN(C)CNC(=O)c1ccccc1, CN(C)CN[C]=O + [c]1ccccc1, 100.5
amino: CN(C)C(N)NC(=O)c1ccccc1, CN(C)C(N)N[C]=O + [c]1ccccc1, 100.5
ethyl: CCC(NC(=O)c1ccccc1)N(C)C, CCC(N[C]=O)N(C)C + [c]1ccccc1, 100.5
isopropyl: CC(C)C(NC(=O)c1ccccc1)N(C)C, CC(C)C(N[C]=O)N(C)C + [c]1ccccc1, 100.6
dimethylamino: CN(C)C(NC(=O)c1ccccc1)N(C)C, CN(C)C(N[C]=O)N(C)C + [c]1ccccc1, 100.6
cyclopropyl: CN(C)C(NC(=O)c1ccccc1)C1CC1, CN(C)C(N[C]=O)C1CC1 + [c]1ccccc1, 100.6
vinyl: C=CC(NC(=O)c1ccccc1)N(C)C, C=CC(N[C]=O)N(C)C + [c]1ccccc1, 100.8
tert-butyl: CN(C)C(NC(=O)c1ccccc1)C(C)(C)C, CN(C)C(N[C]=O)C(C)(C)C + [c]1ccccc1, 100.9
ethynyl: C#CC(NC(=O)c1ccccc1)N(C)C, C#CC(N[C]=O)N(C)C + [c]1ccccc1, 101.0
methoxy: COC(NC(=O)c1ccccc1)N(C)C, COC(N[C]=O)N(C)C + [c]1ccccc1, 101.0
methylthio: CSC(NC(=O)c1ccccc1)N(C)C, CSC(N[C]=O)N(C)C + [c]1ccccc1, 101.1
hydroxymethyl: CN(C)C(CO)NC(=O)c1ccccc1, CN(C)C(CO)N[C]=O + [c]1ccccc1, 101.1
aminomethyl: CN(C)C(CN)NC(=O)c1ccccc1, CN(C)C(CN)N[C]=O + [c]1ccccc1, 101.2
mercapto: CN(C)C(S)NC(=O)c1ccccc1, CN(C)C(S)N[C]=O + [c]1ccccc1, 101.5
fluoro: CN(C)C(F)NC(=O)c1ccccc1, CN(C)C(F)N[C]=O + [c]1ccccc1, 101.6
acetoxy: CC(=O)OC(NC(=O)c1ccccc1)N(C)C, CC(=O)OC(N[C]=O)N(C)C + [c]1ccccc1, 101.7
chloro: CN(C)C(Cl)NC(=O)c1ccccc1, CN(C)C(Cl)N[C]=O + [c]1ccccc1, 101.8
trifluoromethyl: CN(C)C(NC(=O)c1ccccc1)C(F)(F)F, CN(C)C(N[C]=O)C(F)(F)F + [c]1ccccc1, 101.8
acetyl: CC(=O)C(NC(=O)c1ccccc1)N(C)C, CC(=O)C(N[C]=O)N(C)C + [c]1ccccc1, 101.9
formyl: CN(C)C(C=O)NC(=O)c1ccccc1, CN(C)C(C=O)N[C]=O + [c]1ccccc1, 102.0
cyano: CN(C)C(C#N)NC(=O)c1ccccc1, CN(C)C(C#N)N[C]=O + [c]1ccccc1, 102.0
carbamoyl: CN(C)C(NC(=O)c1ccccc1)C(N)=O, CN(C)C(N[C]=O)C(N)=O + [c]1ccccc1, 102.0
acetamido: CC(=O)NC(NC(=O)c1ccccc1)N(C)C, CC(=O)NC(N[C]=O)N(C)C + [c]1ccccc1, 102.3
bromo: CN(C)C(Br)NC(=O)c1ccccc1, CN(C)C(Br)N[C]=O + [c]1ccccc1, 102.3
methylsulfonyl: CN(C)C(NC(=O)c1ccccc1)S(C)(=O)=O, CN(C)C(N[C]=O)S(C)(=O)=O + [c]1ccccc1, 102.5
carboxy: CN(C)C(NC(=O)c1ccccc1)C(=O)O, CN(C)C(N[C]=O)C(=O)O + [c]1ccccc1, 102.7
hydroxy: CN(C)C(O)NC(=O)c1ccccc1, CN(C)C(O)N[C]=O + [c]1ccccc1, 102.7
methoxycarbonyl: COC(=O)C(NC(=O)c1ccccc1)N(C)C, COC(=O)C(N[C]=O)N(C)C + [c]1ccccc1, 102.9
nitro: CN(C)C(NC(=O)c1ccccc1)[N+](=O)[O-], CN(C)C(N[C]=O)[N+](=O)[O-] + [c]1ccccc1, 103.2